Reaction enthalpies from bond strengths (computed, isolated molecules, 298.15 K, bond dissociation enthalpies in kJ/mol, from a machine-learned potential, ±1.9 kJ/mol)

C=CCC=[N+]=[N-] + BrBr → [N-]=[N+]=CBr + C=CCBr
Broken: C-C in C=CCC=[N+]=[N-] 297.7, Br-Br in BrBr 192.5
Formed: C-Br in [N-]=[N+]=CBr 250.9, C-Br in C=CCBr 234.9
ΔH = 490.2 - 485.8 = 4.4 kJ/mol